## Computed acidities of COCC(O)C=CC(=O)C(C)(C)C (isolated molecules, 298.15 K, ±0.6 kcal/mol)

{"ion_formed": "COCC([O-])C=CC(=O)C(C)(C)C", "atom": "O", "deprotonation_enthalpy_kcal_per_mol": 363.4}